Calculated positions (Å), a relaxed molecule. Atoms in the order of the SMILES, hydrogens last

# CN(C)C(=O)C(=O)S(C)(=O)=O

20
CN(C)C(=O)C(=O)S(C)(=O)=O
C 0.395 2.005 -1.860
N -0.198 0.797 -1.316
C -1.607 0.589 -1.581
C 0.532 0.022 -0.510
O 1.694 0.210 -0.169
C -0.078 -1.260 0.038
O -0.364 -2.232 -0.593
S -0.310 -1.226 1.878
C 1.310 -1.262 2.569
O -0.997 -2.425 2.238
O -0.897 0.068 2.105
H 0.316 1.995 -2.946
H -0.128 2.879 -1.473
H 1.438 2.044 -1.566
H -1.775 0.510 -2.654
H -1.959 -0.321 -1.107
H -2.181 1.429 -1.191
H 1.163 -1.221 3.647
H 1.864 -0.405 2.204
H 1.783 -2.197 2.284

Double bonds: C4=O5, C6=O7, S8=O10, S8=O11